Relaxed molecules, calculated positions (Å). Atoms in the order of the SMILES, hydrogens last

Cc1ccc([C@H](C=O)/C=C/c2ccco2)cc1

C1: at (1.673, -4.116, 1.598)
C2: at (1.545, -2.641, 1.342)
C3: at (2.405, -1.990, 0.460)
C4: at (2.268, -0.631, 0.200)
C5: at (1.266, 0.113, 0.816)
C6: at (1.093, 1.585, 0.526)
C7: at (1.076, 2.348, 1.839)
O8: at (0.198, 3.096, 2.190)
C9: at (-0.091, 1.927, -0.332)
C10: at (-0.845, 1.029, -0.976)
C11: at (-1.964, 1.361, -1.824)
C12: at (-2.842, 0.577, -2.512)
C13: at (-3.742, 1.464, -3.180)
C14: at (-3.343, 2.716, -2.850)
O15: at (-2.263, 2.677, -2.026)
C16: at (0.407, -0.533, 1.705)
C17: at (0.547, -1.891, 1.963)
H18: at (1.355, -4.368, 2.608)
H19: at (1.051, -4.683, 0.905)
H20: at (2.701, -4.450, 1.469)
H21: at (3.191, -2.551, -0.029)
H22: at (2.945, -0.145, -0.492)
H23: at (2.005, 1.929, 0.021)
H24: at (1.955, 2.163, 2.483)
H25: at (-0.323, 2.981, -0.424)
H26: at (-0.641, -0.031, -0.880)
H27: at (-2.841, -0.498, -2.531)
H28: at (-4.570, 1.207, -3.816)
H29: at (-3.703, 3.696, -3.102)
H30: at (-0.382, 0.028, 2.190)
H31: at (-0.126, -2.374, 2.660)

C=C/C=C(\CO)C(=O)C=O

C1: at (-2.636, 1.460, 0.999)
C2: at (-1.358, 1.061, 1.058)
C3: at (-0.791, 0.201, 0.040)
C4: at (0.478, -0.265, 0.004)
C5: at (1.540, 0.023, 1.034)
O6: at (2.574, 0.842, 0.519)
C7: at (0.952, -1.070, -1.127)
O8: at (2.134, -1.360, -1.259)
C9: at (0.048, -1.637, -2.224)
O10: at (-1.145, -1.781, -2.159)
H11: at (-3.282, 1.139, 0.192)
H12: at (-3.059, 2.108, 1.752)
H13: at (-0.734, 1.398, 1.874)
H14: at (-1.464, -0.082, -0.758)
H15: at (1.946, -0.926, 1.397)
H16: at (1.122, 0.551, 1.884)
H17: at (3.035, 0.312, -0.137)
H18: at (0.642, -1.976, -3.088)

CO/C=C(/C1CC1)C(C)(C)C

C1: at (-2.231, 2.739, 0.289)
O2: at (-1.693, 1.511, -0.167)
C3: at (-0.773, 0.972, 0.687)
C4: at (-0.022, -0.097, 0.396)
C5: at (0.957, -0.560, 1.419)
C6: at (1.572, 0.372, 2.424)
C7: at (2.411, -0.177, 1.302)
C8: at (-0.123, -0.849, -0.933)
C9: at (0.785, -2.080, -0.951)
C10: at (-1.561, -1.325, -1.165)
C11: at (0.305, 0.076, -2.077)
H12: at (-2.978, 3.043, -0.436)
H13: at (-1.456, 3.505, 0.356)
H14: at (-2.704, 2.618, 1.265)
H15: at (-0.697, 1.467, 1.648)
H16: at (0.796, -1.568, 1.783)
H17: at (1.744, -0.011, 3.418)
H18: at (1.318, 1.419, 2.381)
H19: at (3.158, -0.921, 1.534)
H20: at (2.670, 0.506, 0.507)
H21: at (0.682, -2.581, -1.916)
H22: at (1.832, -1.816, -0.816)
H23: at (0.509, -2.796, -0.176)
H24: at (-1.619, -1.883, -2.102)
H25: at (-2.252, -0.488, -1.216)
H26: at (-1.879, -1.985, -0.357)
H27: at (0.228, -0.449, -3.032)
H28: at (-0.324, 0.962, -2.119)
H29: at (1.341, 0.393, -1.947)

CCCCCN

C1: at (0.808, -2.675, -1.049)
C2: at (1.069, -1.247, -0.591)
C3: at (-0.199, -0.529, -0.151)
C4: at (0.052, 0.901, 0.305)
C5: at (-1.221, 1.613, 0.745)
N6: at (-1.056, 2.993, 1.191)
H7: at (0.118, -2.691, -1.893)
H8: at (1.727, -3.167, -1.359)
H9: at (0.364, -3.265, -0.247)
H10: at (1.782, -1.250, 0.237)
H11: at (1.538, -0.680, -1.398)
H12: at (-0.917, -0.524, -0.978)
H13: at (-0.670, -1.092, 0.660)
H14: at (0.517, 1.468, -0.508)
H15: at (0.767, 0.902, 1.134)
H16: at (-1.939, 1.613, -0.077)
H17: at (-1.686, 1.052, 1.558)
H18: at (-0.642, 3.547, 0.452)
H19: at (-0.412, 3.032, 1.970)